Enthalpies of isomers (calculated, isolated molecules, 298.15 K)

C9H14N6O4 (±0.013 eV)

isomer: enthalpy above the lowest of these (eV)
- NC(=O)N1CC[C@H]([N+](=O)[O-])N[C@H]1CCc1nnco1: 0.000
- NC(=O)N1CC[C@H]([N+](=O)[O-])N[C@@H]1CCc1nnco1: 0.041

C11H14FN (±0.01 eV)

- C/N=C(/CF)Cc1ccc(C)cc1: 0.000
- C/N=C(\CF)Cc1ccc(C)cc1: 0.032

C7H15FN2O2S (±0.01 eV)

- CC(C)[C@]1(F)NCC[C@H]1S(N)(=O)=O: 0.000
- CC(C)[C@]1(F)NCC[C@@H]1S(N)(=O)=O: 0.046

C11H13NO (±0.01 eV)

- NC(=O)/C=C/CCc1ccccc1: 0.000
- NC(=O)/C=C\CCc1ccccc1: 0.049

C11H12F3NO (±0.03 eV)

- CC(C)c1cccc(C(N)=O)c1C(F)(F)F: 0.192
- CN(Cc1ccccc1)C(=O)CC(F)(F)F: 0.491
- CCc1cc(C(F)(F)F)ccc1NC(C)=O: 0.000
- Cc1ccc2c(c1)CCN[C@H]2OC(F)(F)F: 0.379
- FC(F)(F)N1CCO[C@H](c2ccccc2)C1: 1.130
- C=CC[C@](N)(O)c1ccc(C(F)(F)F)cc1: 1.032
- OCC[C@H]1CN1c1ccc(C(F)(F)F)cc1: 1.895
- CCc1cccc(C(=O)NCC(F)(F)F)c1: 0.043

C10H15NO (±0.01 eV)

- CC(=O)[C@H]1CC[C@@H](C#N)[C@@H](C)C1: 0.015
- CC(=O)[C@H]1CC[C@H](C#N)[C@H](C)C1: 0.000
- CC(=O)[C@H]1CC[C@H](C#N)[C@@H](C)C1: 0.000
- CC(=O)[C@H]1CC[C@@H](C#N)[C@H](C)C1: 0.095

C8H8F3N3O (±0.03 eV)

- CN(C)c1ccnc(C(=O)C(F)(F)F)n1: 0.000
- FC(F)(F)O[C@H]1CCCc2nncnc21: 0.257

C10H18N2S (±0.01 eV)

- CN[C@H]1NC[C@@H](C#CC(C)(C)C)S1: 0.000
- CN[C@H]1NC[C@H](C#CC(C)(C)C)S1: 0.078